Conformers (calculated, gas phase, atoms numbered as in the SMILES, hydrogens last, from a machine-learned potential, ±0.1 kcal/mol)

CC(=O)N[C@H]1C[C@@H](OC(F)(F)F)Cc2cncnc21

conformer: shape | relative energy (kcal/mol)
1: C1-C2-N4-C5 169°; C2-N4-C5-C6 77°; C6-C7-O8-C9 -138°; C7-O8-C9-F10 64° | 0.00
2: C1-C2-N4-C5 171°; C2-N4-C5-C6 76°; C6-C7-O8-C9 -104°; C7-O8-C9-F10 57° | 0.02
3: C1-C2-N4-C5 173°; C2-N4-C5-C6 79°; C6-C7-O8-C9 -92°; C7-O8-C9-F10 176° | 0.97
4: C1-C2-N4-C5 -169°; C2-N4-C5-C6 -74°; C6-C7-O8-C9 -104°; C7-O8-C9-F10 56° | 0.98

CC(=O)N[C@H]1C[C@H](P(C)C)[C@H](C(F)F)N1C(C)C

1: C1-C2-N4-C5 -177°; C2-N4-C5-C6 117°; C6-C7-P8-C9 165°; C7-C11-C12-F13 -165°; C11-N15-C16-C17 -50° | 0.00
2: C1-C2-N4-C5 179°; C2-N4-C5-C6 92°; C6-C7-P8-C9 163°; C7-C11-C12-F13 -169°; C11-N15-C16-C17 15° | 0.54
3: C1-C2-N4-C5 -177°; C2-N4-C5-C6 -82°; C6-C7-P8-C9 163°; C7-C11-C12-F13 -167°; C11-N15-C16-C17 9° | 1.08
4: C1-C2-N4-C5 173°; C2-N4-C5-C6 140°; C6-C7-P8-C9 -40°; C7-C11-C12-F13 64°; C11-N15-C16-C17 -84° | 1.52
5: C1-C2-N4-C5 177°; C2-N4-C5-C6 81°; C6-C7-P8-C9 -35°; C7-C11-C12-F13 -174°; C11-N15-C16-C17 54° | 1.62

CC(=O)N[C@H]1C[C@@H](P(C)C)[C@H](C(F)F)N1C(C)C

1: C1-C2-N4-C5 -176°; C2-N4-C5-C6 120°; C6-C7-P8-C9 -70°; C7-C11-C12-F13 -48°; C11-N15-C16-C17 -53° | 0.00
2: C1-C2-N4-C5 179°; C2-N4-C5-C6 115°; C6-C7-P8-C9 -78°; C7-C11-C12-F13 61°; C11-N15-C16-C17 176° | 2.80
3: C1-C2-N4-C5 -179°; C2-N4-C5-C6 130°; C6-C7-P8-C9 -50°; C7-C11-C12-F13 48°; C11-N15-C16-C17 -79° | 6.94
4: C1-C2-N4-C5 -179°; C2-N4-C5-C6 -54°; C6-C7-P8-C9 -179°; C7-C11-C12-F13 64°; C11-N15-C16-C17 -98° | 7.70
5: C1-C2-N4-C5 178°; C2-N4-C5-C6 73°; C6-C7-P8-C9 -151°; C7-C11-C12-F13 179°; C11-N15-C16-C17 168° | 9.18

CC(=O)N[C@H]1C[C@@H](P(C)C)[C@@H](C(F)F)N1C(C)C

1: C1-C2-N4-C5 174°; C2-N4-C5-C6 120°; C6-C7-P8-C9 -69°; C7-C11-C12-F13 65°; C11-N15-C16-C17 -67° | 0.00
2: C1-C2-N4-C5 178°; C2-N4-C5-C6 111°; C6-C7-P8-C9 38°; C7-C11-C12-F13 -66°; C11-N15-C16-C17 -175° | 1.75
3: C1-C2-N4-C5 -179°; C2-N4-C5-C6 83°; C6-C7-P8-C9 -163°; C7-C11-C12-F13 -164°; C11-N15-C16-C17 170° | 2.61
4: C1-C2-N4-C5 -168°; C2-N4-C5-C6 -62°; C6-C7-P8-C9 -67°; C7-C11-C12-F13 174°; C11-N15-C16-C17 -68° | 2.80
5: C1-C2-N4-C5 175°; C2-N4-C5-C6 91°; C6-C7-P8-C9 -63°; C7-C11-C12-F13 -68°; C11-N15-C16-C17 -175° | 3.00